# Reaction energies (calculated, gas phase, 298.15 K, ±3 kJ/mol)

reaction	type	heat of reaction (kJ/mol)	Gibbs energy of reaction (kJ/mol)
FC(F)(F)Oc1cncnc1Cl + ClCl ⇌ FC(F)(F)Oc1cnc(Cl)nc1Cl + Cl	chlorination of the aromatic ring	-118	-116
FC(F)(F)Oc1cncnc1Cl + ClCl ⇌ FC(F)(F)Oc1c(Cl)ncnc1Cl + Cl	chlorination of the aromatic ring	-114	-110
Fc1ccc2ccc(S)nc2c1 + ClCl ⇌ Fc1cc(Cl)c2ccc(S)nc2c1 + Cl	chlorination of the aromatic ring	-119	-117
Fc1ccc2ccc(S)nc2c1 + ClCl ⇌ Fc1ccc2cc(Cl)c(S)nc2c1 + Cl	chlorination of the aromatic ring	-117	-114